Calculated bond strengths (isolated molecules, 298.15 K, ±0.02 eV)

**CC(=O)OCOC(=O)NCO**

bond	radicals formed	bond dissociation enthalpy (eV)
C-O	CC([O])=O + [CH2]OC(=O)NCO	3.913
C-O	[CH2]OC(C)=O + [O]C(=O)NCO	3.983
C-O	[CH2]NC(=O)OCOC(C)=O + hydroxyl radical, [OH]	4.045
C-C	methyl radical, [CH3] + O=[C]OCOC(=O)NCO	4.137
C-H	CC(=O)OCOC(=O)N[CH]O + hydrogen atom, [H]	4.179
C-O	acetyl radical, C[C]=O + [O]COC(=O)NCO	4.187
C-O	CC(=O)OC[O] + O=[C]NCO	4.241
C-H	[CH2]C(=O)OCOC(=O)NCO + hydrogen atom, [H]	4.274
C-N	CC(=O)OCOC([NH])=O + [CH2]O	4.320
C-H	CC(=O)O[CH]OC(=O)NCO + hydrogen atom, [H]	4.452
C-N	CC(=O)OCO[C]=O + [NH]CO	4.498
O-H	CC(=O)OCOC(=O)NC[O] + hydrogen atom, [H]	4.661
N-H	CC(=O)OCOC(=O)[N]CO + hydrogen atom, [H]	4.773

**CC(=O)OCOC(=O)NCS**

bond	radicals formed	bond dissociation enthalpy (eV)
C-S	[CH2]NC(=O)OCOC(C)=O + sulfanyl radical, [SH]	3.012
S-H	CC(=O)OCOC(=O)NC[S] + hydrogen atom, [H]	3.838
C-O	CC([O])=O + [CH2]OC(=O)NCS	3.918
C-O	[CH2]OC(C)=O + [O]C(=O)NCS	3.986
C-N	CC(=O)OCOC([NH])=O + [CH2]S	3.993
C-H	CC(=O)OCOC(=O)N[CH]S + hydrogen atom, [H]	4.019
C-C	methyl radical, [CH3] + O=[C]OCOC(=O)NCS	4.140
C-O	acetyl radical, C[C]=O + [O]COC(=O)NCS	4.193
C-O	CC(=O)OC[O] + O=[C]NCS	4.235
C-H	[CH2]C(=O)OCOC(=O)NCS + hydrogen atom, [H]	4.275
C-H	CC(=O)O[CH]OC(=O)NCS + hydrogen atom, [H]	4.399
C-N	CC(=O)OCO[C]=O + [NH]CS	4.450
N-H	CC(=O)OCOC(=O)[N]CS + hydrogen atom, [H]	4.737

**CC(C)(C)CNC(=O)OCBr**

bond	radicals formed	bond dissociation enthalpy (eV)
C-Br	[CH2]OC(=O)NCC(C)(C)C + bromine atom, [Br]	2.978
C-C	tert-butyl radical, C[C](C)C + [CH2]NC(=O)OCBr	3.580
C-O	CC(C)(C)CNC([O])=O + [CH2]Br	3.783
C-C	methyl radical, [CH3] + C[C](C)CNC(=O)OCBr	3.850
C-O	CC(C)(C)CN[C]=O + [O]CBr	4.192
C-H	CC(C)(C)[CH]NC(=O)OCBr + hydrogen atom, [H]	4.242
C-H	CC(C)(C)CNC(=O)O[CH]Br + hydrogen atom, [H]	4.312
C-N	[CH2]C(C)(C)C + [NH]C(=O)OCBr	4.328
C-H	[CH2]C(C)(C)CNC(=O)OCBr + hydrogen atom, [H]	4.444
C-N	CC(C)(C)C[NH] + O=[C]OCBr	4.509
N-H	CC(C)(C)C[N]C(=O)OCBr + hydrogen atom, [H]	4.694

**CC(C)(C)CNC(=O)OCC#N**

bond	radicals formed	bond dissociation enthalpy (eV)
C-O	CC(C)(C)CNC([O])=O + [CH2]C#N	3.337
C-C	tert-butyl radical, C[C](C)C + [CH2]NC(=O)OCC#N	3.596
C-C	methyl radical, [CH3] + C[C](C)CNC(=O)OCC#N	3.843
C-H	CC(C)(C)CNC(=O)O[CH]C#N + hydrogen atom, [H]	3.889
C-H	CC(C)(C)[CH]NC(=O)OCC#N + hydrogen atom, [H]	4.154
C-N	[CH2]C(C)(C)C + N#CCOC([NH])=O	4.326
C-O	CC(C)(C)CN[C]=O + N#CC[O]	4.353
C-H	[CH2]C(C)(C)CNC(=O)OCC#N + hydrogen atom, [H]	4.424
C-N	CC(C)(C)C[NH] + N#CCO[C]=O	4.545
N-H	CC(C)(C)C[N]C(=O)OCC#N + hydrogen atom, [H]	4.719
C-C	[CH2]OC(=O)NCC(C)(C)C + [C]#N	4.978

**CC(C)(C)CNC(=O)OCC(=O)O**

bond	radicals formed	bond dissociation enthalpy (eV)
C-C	tert-butyl radical, C[C](C)C + [CH2]NC(=O)OCC(=O)O	3.600
C-O	CC(C)(C)CNC([O])=O + [CH2]C(=O)O	3.617
C-C	methyl radical, [CH3] + C[C](C)CNC(=O)OCC(=O)O	3.842
C-C	[CH2]OC(=O)NCC(C)(C)C + O=[C]O	3.921
C-H	CC(C)(C)CNC(=O)O[CH]C(=O)O + hydrogen atom, [H]	3.994
C-H	CC(C)(C)[CH]NC(=O)OCC(=O)O + hydrogen atom, [H]	4.169
C-N	[CH2]C(C)(C)C + [NH]C(=O)OCC(=O)O	4.298
C-O	CC(C)(C)CN[C]=O + [O]CC(=O)O	4.391
C-H	[CH2]C(C)(C)CNC(=O)OCC(=O)O + hydrogen atom, [H]	4.446
C-N	CC(C)(C)C[NH] + O=[C]OCC(=O)O	4.536
N-H	CC(C)(C)C[N]C(=O)OCC(=O)O + hydrogen atom, [H]	4.679
C-O	CC(C)(C)CNC(=O)OC[C]=O + hydroxyl radical, [OH]	4.741
O-H	CC(C)(C)CNC(=O)OCC([O])=O + hydrogen atom, [H]	4.821

**CC(C)(C)CNC(=O)OCC(C)(C)C**

bond	radicals formed	bond dissociation enthalpy (eV)
C-C	tert-butyl radical, C[C](C)C + [CH2]NC(=O)OCC(C)(C)C	3.552
C-C	[CH2]OC(=O)NCC(C)(C)C + tert-butyl radical, C[C](C)C	3.777
C-C	C[C](C)COC(=O)NCC(C)(C)C + methyl radical, [CH3]	3.799
C-C	methyl radical, [CH3] + C[C](C)CNC(=O)OCC(C)(C)C	3.828
C-O	CC(C)(C)CNC([O])=O + [CH2]C(C)(C)C	3.910
C-H	CC(C)(C)[CH]NC(=O)OCC(C)(C)C + hydrogen atom, [H]	4.123
C-N	[CH2]C(C)(C)C + CC(C)(C)COC([NH])=O	4.223
C-H	CC(C)(C)[CH]OC(=O)NCC(C)(C)C + hydrogen atom, [H]	4.268
C-O	CC(C)(C)CN[C]=O + CC(C)(C)C[O]	4.274
C-N	CC(C)(C)C[NH] + CC(C)(C)CO[C]=O	4.392
C-H	[CH2]C(C)(C)CNC(=O)OCC(C)(C)C + hydrogen atom, [H]	4.425
C-H	[CH2]C(C)(C)COC(=O)NCC(C)(C)C + hydrogen atom, [H]	4.450
N-H	CC(C)(C)C[N]C(=O)OCC(C)(C)C + hydrogen atom, [H]	4.632

**CC(C)(C)CNC(=O)OCC(F)(F)F**

bond	radicals formed	bond dissociation enthalpy (eV)
C-C	tert-butyl radical, C[C](C)C + [CH2]NC(=O)OCC(F)(F)F	3.592
C-O	CC(C)(C)CNC([O])=O + [CH2]C(F)(F)F	3.826
C-C	methyl radical, [CH3] + C[C](C)CNC(=O)OCC(F)(F)F	3.829
C-H	CC(C)(C)[CH]NC(=O)OCC(F)(F)F + hydrogen atom, [H]	4.157
C-C	[CH2]OC(=O)NCC(C)(C)C + F[C](F)F	4.200
C-H	CC(C)(C)CNC(=O)O[CH]C(F)(F)F + hydrogen atom, [H]	4.305
C-N	[CH2]C(C)(C)C + [NH]C(=O)OCC(F)(F)F	4.323
C-O	CC(C)(C)CN[C]=O + [O]CC(F)(F)F	4.335
C-H	[CH2]C(C)(C)CNC(=O)OCC(F)(F)F + hydrogen atom, [H]	4.439
C-N	CC(C)(C)C[NH] + O=[C]OCC(F)(F)F	4.524
N-H	CC(C)(C)C[N]C(=O)OCC(F)(F)F + hydrogen atom, [H]	4.711
C-F	CC(C)(C)CNC(=O)OC[C](F)F + fluorine atom, [F]	5.521

**CC(C)(C)CNC(=O)OCC(N)=O**

bond	radicals formed	bond dissociation enthalpy (eV)
C-C	tert-butyl radical, C[C](C)C + [CH2]NC(=O)OCC(N)=O	3.587
C-O	CC(C)(C)CNC([O])=O + [CH2]C(N)=O	3.703
C-C	[CH2]OC(=O)NCC(C)(C)C + N[C]=O	3.749
C-C	methyl radical, [CH3] + C[C](C)CNC(=O)OCC(N)=O	3.860
C-H	CC(C)(C)CNC(=O)O[CH]C(N)=O + hydrogen atom, [H]	4.031
C-H	CC(C)(C)[CH]NC(=O)OCC(N)=O + hydrogen atom, [H]	4.184
C-O	CC(C)(C)CN[C]=O + NC(=O)C[O]	4.260
C-N	[CH2]C(C)(C)C + [NH]C(=O)OCC(N)=O	4.290
C-N	CC(C)(C)CNC(=O)OC[C]=O + amino radical, [NH2]	4.342
C-H	[CH2]C(C)(C)CNC(=O)OCC(N)=O + hydrogen atom, [H]	4.453
C-N	CC(C)(C)C[NH] + NC(=O)CO[C]=O	4.484
N-H	CC(C)(C)C[N]C(=O)OCC(N)=O + hydrogen atom, [H]	4.683
N-H	CC(C)(C)CNC(=O)OCC([NH])=O + hydrogen atom, [H]	4.908